**Enthalpies of homolysis, calculated (isolated molecules, 298.15 K, some bonds left out, ±0.5 kcal/mol)**

O=[N+]([O-])C=CC1CC1:

{"bond": "C-C", "radicals_formed": "[CH]=C[N+](=O)[O-] + [CH]1CC1", "enthalpy_of_homolysis_kcal_per_mol": 114.0}
{"bond": "C-H", "radicals_formed": "O=[N+]([O-])[C]=CC1CC1 + [H]", "enthalpy_of_homolysis_kcal_per_mol": 116.2}
{"bond": "C-H", "radicals_formed": "O=[N+]([O-])C=[C]C1CC1 + [H]", "enthalpy_of_homolysis_kcal_per_mol": 107.9}
{"bond": "C-H", "radicals_formed": "O=[N+]([O-])C=C[C]1CC1 + [H]", "enthalpy_of_homolysis_kcal_per_mol": 93.0}
{"bond": "C-H", "radicals_formed": "O=[N+]([O-])C=CC1[CH]C1 + [H]", "enthalpy_of_homolysis_kcal_per_mol": 107.9}
{"bond": "C-N", "radicals_formed": "O=[N+][O-] + [CH]=CC1CC1", "enthalpy_of_homolysis_kcal_per_mol": 71.8}

O=[N+]([O-])C=CCO:

{"bond": "C-C", "radicals_formed": "[CH]=C[N+](=O)[O-] + [CH2]O", "enthalpy_of_homolysis_kcal_per_mol": 101.0}
{"bond": "C-O", "radicals_formed": "[CH2]C=C[N+](=O)[O-] + [OH]", "enthalpy_of_homolysis_kcal_per_mol": 78.1}
{"bond": "C-H", "radicals_formed": "O=[N+]([O-])[C]=CCO + [H]", "enthalpy_of_homolysis_kcal_per_mol": 117.5}
{"bond": "C-H", "radicals_formed": "O=[N+]([O-])C=[C]CO + [H]", "enthalpy_of_homolysis_kcal_per_mol": 109.7}
{"bond": "C-H", "radicals_formed": "O=[N+]([O-])C=C[CH]O + [H]", "enthalpy_of_homolysis_kcal_per_mol": 72.5}
{"bond": "O-H", "radicals_formed": "[O]CC=C[N+](=O)[O-] + [H]", "enthalpy_of_homolysis_kcal_per_mol": 106.3}
{"bond": "C-N", "radicals_formed": "O=[N+][O-] + [CH]=CCO", "enthalpy_of_homolysis_kcal_per_mol": 72.0}

O=[N+]([O-])C=CO[N+](=O)[O-]:

{"bond": "C-O", "radicals_formed": "[CH]=C[N+](=O)[O-] + [O][N+](=O)[O-]", "enthalpy_of_homolysis_kcal_per_mol": 91.7}
{"bond": "C-H", "radicals_formed": "O=[N+]([O-])[C]=CO[N+](=O)[O-] + [H]", "enthalpy_of_homolysis_kcal_per_mol": 119.3}
{"bond": "C-N", "radicals_formed": "O=[N+][O-] + [CH]=CO[N+](=O)[O-]", "enthalpy_of_homolysis_kcal_per_mol": 70.8}
{"bond": "N-O", "radicals_formed": "[O]C=C[N+](=O)[O-] + O=[N+][O-]", "enthalpy_of_homolysis_kcal_per_mol": 16.4}

O=[N+]([O-])C=C[SiH3]:

{"bond": "C-Si", "radicals_formed": "[CH]=C[N+](=O)[O-] + [SiH3]", "enthalpy_of_homolysis_kcal_per_mol": 101.0}
{"bond": "C-H", "radicals_formed": "O=[N+]([O-])[C]=C[SiH3] + [H]", "enthalpy_of_homolysis_kcal_per_mol": 114.4}
{"bond": "C-H", "radicals_formed": "O=[N+]([O-])C=[C][SiH3] + [H]", "enthalpy_of_homolysis_kcal_per_mol": 106.2}
{"bond": "Si-H", "radicals_formed": "O=[N+]([O-])C=C[SiH2] + [H]", "enthalpy_of_homolysis_kcal_per_mol": 90.8}
{"bond": "C-N", "radicals_formed": "O=[N+][O-] + [CH]=C[SiH3]", "enthalpy_of_homolysis_kcal_per_mol": 69.4}

O=[N+]([O-])NC=CO:

{"bond": "C-N", "radicals_formed": "[NH][N+](=O)[O-] + [CH]=CO", "enthalpy_of_homolysis_kcal_per_mol": 103.7}
{"bond": "C-O", "radicals_formed": "[CH]=CN[N+](=O)[O-] + [OH]", "enthalpy_of_homolysis_kcal_per_mol": 110.5}
{"bond": "N-H", "radicals_formed": "O=[N+]([O-])[N]C=CO + [H]", "enthalpy_of_homolysis_kcal_per_mol": 79.0}
{"bond": "C-H", "radicals_formed": "O=[N+]([O-])N[C]=CO + [H]", "enthalpy_of_homolysis_kcal_per_mol": 109.4}
{"bond": "C-H", "radicals_formed": "O=[N+]([O-])NC=[C]O + [H]", "enthalpy_of_homolysis_kcal_per_mol": 110.1}
{"bond": "O-H", "radicals_formed": "[O]C=CN[N+](=O)[O-] + [H]", "enthalpy_of_homolysis_kcal_per_mol": 75.6}
{"bond": "N-N", "radicals_formed": "O=[N+][O-] + [NH]C=CO", "enthalpy_of_homolysis_kcal_per_mol": 25.3}

O=[N+]([O-])OC=CC1CC1:

{"bond": "C-O", "radicals_formed": "[O][N+](=O)[O-] + [CH]=CC1CC1", "enthalpy_of_homolysis_kcal_per_mol": 93.3}
{"bond": "C-C", "radicals_formed": "[CH]=CO[N+](=O)[O-] + [CH]1CC1", "enthalpy_of_homolysis_kcal_per_mol": 114.5}
{"bond": "C-H", "radicals_formed": "O=[N+]([O-])OC=[C]C1CC1 + [H]", "enthalpy_of_homolysis_kcal_per_mol": 109.8}
{"bond": "C-H", "radicals_formed": "O=[N+]([O-])OC=C[C]1CC1 + [H]", "enthalpy_of_homolysis_kcal_per_mol": 95.3}
{"bond": "C-H", "radicals_formed": "O=[N+]([O-])OC=CC1[CH]C1 + [H]", "enthalpy_of_homolysis_kcal_per_mol": 109.5}
{"bond": "N-O", "radicals_formed": "O=[N+][O-] + [O]C=CC1CC1", "enthalpy_of_homolysis_kcal_per_mol": 11.1}

OB(O)C=CB(O)O:

{"bond": "B-O", "radicals_formed": "[OH] + O[B]C=CB(O)O", "enthalpy_of_homolysis_kcal_per_mol": 150.0}
{"bond": "C-B", "radicals_formed": "O[B]O + [CH]=CB(O)O", "enthalpy_of_homolysis_kcal_per_mol": 113.9}
{"bond": "O-H", "radicals_formed": "[O]B(O)C=CB(O)O + [H]", "enthalpy_of_homolysis_kcal_per_mol": 116.7}
{"bond": "C-H", "radicals_formed": "OB(O)[C]=CB(O)O + [H]", "enthalpy_of_homolysis_kcal_per_mol": 101.9}

OB(O)C=CC(F)F:

{"bond": "B-O", "radicals_formed": "[OH] + O[B]C=CC(F)F", "enthalpy_of_homolysis_kcal_per_mol": 148.7}
{"bond": "C-B", "radicals_formed": "O[B]O + [CH]=CC(F)F", "enthalpy_of_homolysis_kcal_per_mol": 116.0}
{"bond": "C-C", "radicals_formed": "[CH]=CB(O)O + F[CH]F", "enthalpy_of_homolysis_kcal_per_mol": 102.0}
{"bond": "C-F", "radicals_formed": "OB(O)C=C[CH]F + [F]", "enthalpy_of_homolysis_kcal_per_mol": 102.9}
{"bond": "O-H", "radicals_formed": "[O]B(O)C=CC(F)F + [H]", "enthalpy_of_homolysis_kcal_per_mol": 115.4}
{"bond": "C-H", "radicals_formed": "OB(O)[C]=CC(F)F + [H]", "enthalpy_of_homolysis_kcal_per_mol": 104.5}
{"bond": "C-H", "radicals_formed": "OB(O)C=[C]C(F)F + [H]", "enthalpy_of_homolysis_kcal_per_mol": 109.7}
{"bond": "C-H", "radicals_formed": "OB(O)C=C[C](F)F + [H]", "enthalpy_of_homolysis_kcal_per_mol": 86.8}